A relaxed molecule, calculated positions (Å). Atoms in the order of the SMILES, hydrogens last

**CN(/C=C/N)CF**

atom x y z
C1 1.427 -0.983 1.113
N2 0.230 -0.862 0.297
C3 0.305 0.110 -0.725
C4 -0.599 1.070 -0.949
N5 -0.644 1.857 -2.112
C6 -0.984 -1.022 0.967
F7 -1.293 0.051 1.845
H8 1.349 -1.874 1.734
H9 1.583 -0.114 1.755
H10 2.292 -1.092 0.461
H11 1.155 -0.014 -1.387
H12 -1.414 1.235 -0.259
H13 -0.852 2.824 -1.921
H14 0.194 1.789 -2.669
H15 -0.948 -1.905 1.600
H16 -1.802 -1.067 0.252

Double bond: C3=C4

Angles: C1–N2–C3 115°, C1–N2–C6 116°, C3–N2–C6 118°, N2–C3–C4 125°, C3–C4–N5 124°, N2–C6–F7 114°

C3=C4 E: N2 and N5 on opposite sides